Reaction enthalpies from bond strengths (calculated, gas phase, 298.15 K, bond dissociation enthalpies in kJ/mol, ±2 kJ/mol):

C#CCCCNC(C)=O + ammonia, N → C#CCCC(N)NC(C)=O + hydrogen, [H][H]; broken C-H in C#CCCCNC(C)=O 388.8, N-H in ammonia, N 448.6; formed C-N in C#CCCC(N)NC(C)=O 348.3, H-H in hydrogen, [H][H] 435.4; ΔH 837.4 - 783.7 = 53.7 kJ/mol